Bond strengths, computed (isolated molecules, 298.15 K, ±1.8 kJ/mol):

CC(C#N)CS

| bond | radicals formed | bond dissociation enthalpy (kJ/mol) |
| --- | --- | --- |
| C-C | [CH3] + N#C[CH]CS | 344 |
| C-C | C[CH]CS + [C]#N | 493 |
| C-C | C[CH]C#N + [CH2]S | 314 |
| C-S | [CH2]C(C)C#N + [SH] | 318 |
| C-H | [CH2]C(C#N)CS + [H] | 431 |
| C-H | C[C](C#N)CS + [H] | 375 |
| C-H | CC(C#N)[CH]S + [H] | 397 |
| S-H | CC(C#N)C[S] + [H] | 367 |

CC(C)C

| bond | radicals formed | bond dissociation enthalpy (kJ/mol) |
| --- | --- | --- |
| C-C | [CH3] + C[CH]C | 369 |
| C-H | [CH2]C(C)C + [H] | 426 |
| C-H | C[C](C)C + [H] | 405 |

CC(C)C(=O)N=[N+]=[N-]

| bond | radicals formed | bond dissociation enthalpy (kJ/mol) |
| --- | --- | --- |
| C-C | [CH3] + C[CH]C(=O)N=[N+]=[N-] | 340 |
| C-C | C[CH]C + [N-]=[N+]=N[C]=O | 370 |
| C-N | CC(C)[C]=O + [N]=[N+]=[N-] | 328 |
| C-H | [CH2]C(C)C(=O)N=[N+]=[N-] + [H] | 427 |
| C-H | C[C](C)C(=O)N=[N+]=[N-] + [H] | 371 |

CC(C)C(C)C

| bond | radicals formed | bond dissociation enthalpy (kJ/mol) |
| --- | --- | --- |
| C-C | [CH3] + C[CH]C(C)C | 365 |
| C-C | C[CH]C + C[CH]C | 354 |
| C-H | [CH2]C(C)C(C)C + [H] | 424 |
| C-H | C[C](C)C(C)C + [H] | 404 |